Computed torsional profiles of C[C@@H](C=O)c1ccco1 (gas phase, the rest relaxed at each angle, atoms numbered as in the SMILES, hydrogens last, ±0.4 kJ/mol)

C1-C2-C5-C6 angle (degrees)	relative energy (kJ/mol)
-150	8.5
-120	3.3
-90	1.4
-60	2.1
-30	0.5
0	0.9
30	7.2
60	9.5
90	3.1
120	0.0
150	2.3
180	8.1